Calculated positions (Å) and forces (eV/Å, ±0.009), a distorted molecule. Atoms in the order of the SMILES, hydrogens last

CC(=O)OCOCP(C)C

Energy above the relaxed shape: 5.40 eV

23
positions, forces
C 2.85 -2.18 -0.22 -1.29 -0.87 -2.66
C 1.15 -2.22 -0.47 19.20 13.37 -8.30
O 0.42 -2.83 -0.04 -14.65 -12.10 8.30
O 1.05 -1.18 -1.41 -3.41 -0.15 0.88
C -0.44 -0.86 -1.52 3.33 4.51 -3.97
O -0.90 0.02 -0.58 0.01 -0.65 -1.13
C -0.39 1.31 -0.89 3.25 1.01 3.87
P -0.70 2.34 0.86 -1.69 0.19 -3.23
C -2.54 1.93 0.77 1.19 -2.43 -1.95
C -0.30 1.12 2.08 7.74 7.93 1.69
H 3.11 -3.06 0.40 0.23 0.75 -0.30
H 3.31 -2.22 -1.31 -1.05 -0.74 1.92
H 3.29 -1.21 0.02 -0.71 -0.15 0.96
H -0.51 -0.33 -2.60 0.33 -1.10 2.27
H -0.90 -1.74 -1.66 -2.21 -3.20 0.63
H -0.72 1.82 -1.81 -0.23 -0.54 0.55
H 0.78 1.23 -0.81 -2.14 0.21 -0.85
H -3.10 2.47 0.00 0.49 -0.68 -0.51
H -2.95 2.35 1.58 -1.63 1.56 3.88
H -2.75 0.79 0.87 0.36 2.19 -0.72
H -0.53 0.29 1.81 -3.66 -10.15 -2.62
H -0.49 1.42 3.06 -0.72 0.33 1.29
H 0.93 0.98 2.07 -2.73 0.71 0.03